**Effects of one substituent (computed, gas phase, 298.15 K, from a machine-learned potential, ±0.019 eV)**

**Addition of methanol to the carbonyl group with CO**

| substituent | molecule | product | reaction enthalpy (eV) |
| --- | --- | --- | --- |
| carbamoyl | NC(=O)CC(=O)CCO | COC(O)(CCO)CC(N)=O | -0.391 |
| 2-thienyl | O=C(CCO)Cc1cccs1 | COC(O)(CCO)Cc1cccs1 | -0.386 |
| vinyl | C=CCC(=O)CCO | C=CCC(O)(CCO)OC | -0.429 |
| methylsulfinyl | CS(=O)CC(=O)CCO | COC(O)(CCO)CS(C)=O | -0.342 |
| isopropyl | CC(C)CC(=O)CCO | COC(O)(CCO)CC(C)C | -0.243 |

**Bond dissociation enthalpy**

| substituent | molecule | product | bond dissociation enthalpy (eV) |
| --- | --- | --- | --- |
| cyclopropyl | FC([SiH3])CC1CC1 | [F] + [SiH3][CH]CC1CC1 | 4.578 |
| tert-butyl | CC(C)(C)CC(F)[SiH3] | CC(C)(C)C[CH][SiH3] + [F] | 4.535 |
| dimethylphosphino | CP(C)CC(F)[SiH3] | CP(C)C[CH][SiH3] + [F] | 4.522 |
| dimethylamino | CN(C)CC(F)[SiH3] | CN(C)C[CH][SiH3] + [F] | 4.563 |
| 4-methylphenyl | Cc1ccc(CC(F)[SiH3])cc1 | Cc1ccc(C[CH][SiH3])cc1 + [F] | 4.591 |

| substituent | molecule | product | bond dissociation enthalpy (eV) |
| --- | --- | --- | --- |
| hydroxy | CCCC(=O)CO | CCCC(=O)[CH]O + [H] | 3.512 |
| benzyl | CCCC(=O)CCc1ccccc1 | CCCC(=O)[CH]Cc1ccccc1 + [H] | 4.001 |
| dimethylamino | CCCC(=O)CN(C)C | CCCC(=O)[CH]N(C)C + [H] | 3.403 |
| isopropenyl | C=C(C)CC(=O)CCC | C=C(C)[CH]C(=O)CCC + [H] | 3.636 |
| carbamoyl | CCCC(=O)CC(N)=O | CCCC(=O)[CH]C(N)=O + [H] | 3.972 |